# Reaction energies (computed, isolated molecules, 298.15 K, from a machine-learned potential, ±0.6 kcal/mol)

reaction: heat of reaction (kcal/mol)
CC(C)(C)C(Cl)OC(=O)O + hydrogen chloride (Cl) = CC(C)(C)COC(=O)O + chlorine (ClCl): 29.9
CC(C)(C)CO + O=C(O)O = CC(C)(C)COC(=O)O + water (O): -4.9
isobutane (CC(C)C) + CCOC(=O)O = CC(C)(C)COC(=O)O + methane (C): -5.2
CNC(=O)OCC(C)(C)C + water (O) = CC(C)(C)COC(=O)O + methylamine (CN): 8.4
COC(=O)OCC(C)(C)C + water (O) = CC(C)(C)COC(=O)O + methanol (CO): 4.6
neopentane (CC(C)(C)C) + COC(=O)O = CC(C)(C)COC(=O)O + methane (C): -5.5
CC(C)(CCl)COC(=O)O + hydrogen chloride (Cl) = CC(C)(C)COC(=O)O + chlorine (ClCl): 28.6
acetic acid (CC(=O)O) + water (O) = peracetic acid (CC(=O)OO) + hydrogen ([H][H]): 78.1
ethane (CC) + performic acid (O=COO) = peracetic acid (CC(=O)OO) + methane (C): -11.1
acetic acid (CC(=O)O) + dimethyl sulfoxide (CS(C)=O) = peracetic acid (CC(=O)OO) + dimethyl sulfide (CSC): 47.6
O=C(CCl)OO + hydrogen chloride (Cl) = peracetic acid (CC(=O)OO) + chlorine (ClCl): 20.7